Geometry (calculated, isolated molecules, Å, at the energy minimum):

18
C6H8N2O2
H 1.4272 -0.0165 2.3448
C -0.1151 -2.9027 -1.7694
C 0.0463 -0.8243 -0.4909
H 0.1703 -3.9288 -1.9453
C 0.3957 -2.2012 -0.7452
H 1.1146 -2.6848 -0.0945
C 0.1148 1.2879 0.8066
H -1.6955 3.8812 -0.2019
H -0.6138 -0.3271 -1.1832
O -0.9333 1.7801 -1.3521
C -0.7315 2.0998 -0.1971
N -1.2127 3.2205 0.3774
H 1.3671 -1.5676 1.6970
H -0.8249 -2.4533 -2.4504
C 0.5157 -0.1055 0.5621
O 0.4502 1.8486 1.8406
N 1.4090 -0.5818 1.5105
H -0.8839 3.4755 1.2910

Structure: C=C/C=C(\N)C(=O)C(N)=O

34
C11H20O2S
H -2.1955 0.9544 -1.8263
C 0.6830 -0.2746 0.9420
H 0.9126 0.7900 2.8150
C -0.2198 -0.2799 -0.3060
C -0.2641 1.1320 -0.9146
H -0.1560 2.8851 2.0717
C 1.4067 -1.6952 3.2994
H -0.3600 -1.9769 -3.3274
C -0.7058 2.1713 0.1066
C 0.2069 -1.2998 -1.3651
H -0.7121 3.1603 -0.3561
H 1.2391 -1.0852 -1.6632
H -1.4299 0.1716 -4.0439
H -1.7359 1.9548 0.4082
H 0.2086 -2.3050 -0.9503
C -0.7471 0.1446 -3.1934
O -0.6780 -2.3153 1.8824
C 0.2370 0.7760 1.9604
H -0.7562 0.5051 2.3290
H -1.2319 -0.5325 0.0328
H -1.1662 2.1713 -2.5638
H 1.2037 2.4632 1.0447
O 1.5893 -2.7567 0.9627
C 0.1917 2.1631 1.3319
H 0.7348 -1.1416 3.9464
H 0.7565 1.3810 -1.2378
S 0.6882 -1.9104 1.6942
H 1.7229 -0.1048 0.6464
H -1.7109 -1.5498 -2.2936
H 1.5392 -2.7099 3.6681
H 2.3728 -1.2062 3.2045
C -0.7006 -1.2506 -2.5884
H 0.2450 0.4080 -3.5728
C -1.1681 1.1627 -2.1438

Structure: CS(=O)(=O)[C@@H]1CCC[C@@H]2CCCC[C@H]21

22
C10H9NO2
H 0.6177 2.4856 -2.3436
C -0.1433 -1.1966 -1.5070
N 0.8010 1.2162 -5.5788
O 0.2165 -0.1706 4.3907
O -0.0315 1.2722 2.1239
C -0.0994 -0.2587 -0.4651
C 0.0836 -0.8289 -2.8217
C -0.6398 -0.6777 3.3720
C 0.4047 1.4542 -2.1027
C 0.6048 0.8980 -4.4822
H 0.0474 -1.5631 -3.6132
H -0.3584 -2.2314 -1.2756
H -1.6444 -0.3854 3.6772
H -0.5714 -1.7896 0.9878
C -0.3107 -0.0527 2.0474
C 0.1749 1.0788 -0.7889
C -0.3372 -0.7371 0.8930
H 0.1217 1.4683 3.0573
H -0.5991 -1.7639 3.3032
H 1.0916 -0.5442 4.2619
H 0.2086 1.8220 -0.0099
C 0.3629 0.5048 -3.1255

Structure: N#Cc1ccc(/C=C(\O)CO)cc1

17
C5H11P
H -0.5544 -1.2902 -2.7662
H -0.3820 1.3466 2.3506
C -0.3799 -0.7807 1.9722
H 1.7718 -0.2768 -0.4515
H 0.1320 -1.0439 2.8968
C 1.2941 0.1123 -1.3518
C -0.9784 -0.6551 -1.9969
H 0.9979 0.7954 1.4177
H -0.0632 -1.4821 1.2001
H -0.3117 2.3278 -0.2168
H 1.6624 1.1288 -1.4954
H -1.4500 -0.9217 2.1250
P -1.0258 1.1338 0.0492
H -2.0540 -0.6548 -1.8859
H 1.6151 -0.4976 -2.1958
C -0.0729 0.6558 1.5645
C -0.2009 0.1024 -1.2158

Structure: C=C(C)[P@@H]CC

30
C12H14O4
H -0.2240 1.3998 -1.3717
C -1.7366 -0.2524 0.3217
H 0.4397 -1.7671 4.1493
H 2.6160 0.4075 -4.2729
C 0.1951 0.3665 4.1189
H -2.2750 0.6473 0.0174
H 0.6873 0.5188 5.0687
H -2.4770 -2.2661 -2.8559
C 1.3206 0.1045 -2.0279
C 0.2792 0.5010 -1.0168
H -0.1883 -1.5245 -0.4748
H 0.7918 0.7593 -0.0887
C -0.7148 -0.6179 -0.7723
C 0.0571 -0.9180 3.6009
C -1.4662 -0.9269 -2.0435
C -0.9399 1.2512 2.1864
C 3.0585 0.8539 -3.3868
O 1.5055 -1.0186 -2.4248
H 3.5273 1.8011 -3.6261
H -0.2067 2.4514 3.8059
H -2.4652 -1.0606 0.3976
O -1.6299 -0.1624 -2.9588
C -0.3063 1.4507 3.4096
O -1.9967 -2.1645 -2.0246
H -0.6853 -2.1143 1.9835
H -1.3301 2.0988 1.6373
C -0.5769 -1.1124 2.3801
H 3.7819 0.1628 -2.9623
O 2.0408 1.1607 -2.4271
C -1.0819 -0.0299 1.6577

Structure: COC(=O)C[C@@H](Cc1ccccc1)C(=O)O

14
C4H5NO3S
S -0.4233 -1.1563 0.5670
C -0.2161 -1.2233 -1.1792
O -1.7127 -1.6879 0.8837
H -0.2954 -2.2842 -1.4090
H -1.0034 0.6866 1.9543
C -0.5387 0.5865 0.9781
H -1.0209 -0.6708 -1.6541
H 0.5035 2.5072 1.1427
O 0.7494 -1.6502 1.2184
C 1.4573 1.3889 -0.4029
C 0.3621 1.6421 0.5084
H 0.7609 -0.8448 -1.4591
O -0.9625 1.4928 -0.0200
N 2.3398 1.2135 -1.1284

Structure: CS(=O)(=O)[C@@H]1O[C@@H]1C#N